**Calculated conformers (gas phase, atoms numbered as in the SMILES, hydrogens last, machine-learned potential, ±0.4 kJ/mol)**

COC(=O)CNC(=O)OCC(=O)O

| conformer | shape | ΔE (kJ/mol) |
| --- | --- | --- |
| 1 | C1-O2-C3-O4 1°; O2-C3-C5-N6 -175°; C3-C5-N6-C7 -170°; C5-N6-C7-O8 -8°; N6-C7-O9-C10 -174° | 0.0 |
| 2 | C1-O2-C3-O4 0°; O2-C3-C5-N6 179°; C3-C5-N6-C7 -178°; C5-N6-C7-O8 -4°; N6-C7-O9-C10 170°; hydrogen bond O13-H···O8 1.76 Å | 3.8 |
| 3 | C1-O2-C3-O4 0°; O2-C3-C5-N6 178°; C3-C5-N6-C7 170°; C5-N6-C7-O8 -170°; N6-C7-O9-C10 -173° | 5.5 |
| 4 | C1-O2-C3-O4 0°; O2-C3-C5-N6 -174°; C3-C5-N6-C7 81°; C5-N6-C7-O8 16°; N6-C7-O9-C10 -177° | 5.6 |
| 5 | C1-O2-C3-O4 0°; O2-C3-C5-N6 -173°; C3-C5-N6-C7 87°; C5-N6-C7-O8 15°; N6-C7-O9-C10 179° | 6.3 |

C=C/C=C(/C=C)C=O

| conformer | shape | ΔE (kJ/mol) |
| --- | --- | --- |
| 1 | C1-C2-C3-C4 -180°; C3-C4-C5-C6 -180°; C3-C4-C7-O8 -180° | 0.0 |
| 2 | C1-C2-C3-C4 179°; C3-C4-C5-C6 -27°; C3-C4-C7-O8 -177° | 1.6 |
| 3 | C1-C2-C3-C4 -180°; C3-C4-C5-C6 169°; C3-C4-C7-O8 -27° | 3.1 |
| 4 | C1-C2-C3-C4 179°; C3-C4-C5-C6 -29°; C3-C4-C7-O8 9° | 6.8 |
| 5 | C1-C2-C3-C4 40°; C3-C4-C5-C6 179°; C3-C4-C7-O8 -160° | 11.4 |

C=C/C=C(\C=C)C=O

| conformer | shape | ΔE (kJ/mol) |
| --- | --- | --- |
| 1 | C1-C2-C3-C4 180°; C3-C4-C5-C6 -180°; C3-C4-C7-O8 180° | 0.0 |
| 2 | C1-C2-C3-C4 -176°; C3-C4-C5-C6 40°; C3-C4-C7-O8 175° | 2.8 |
| 3 | C1-C2-C3-C4 -178°; C3-C4-C5-C6 -161°; C3-C4-C7-O8 11° | 8.8 |
| 4 | C1-C2-C3-C4 -176°; C3-C4-C5-C6 42°; C3-C4-C7-O8 -8° | 12.8 |
| 5 | C1-C2-C3-C4 34°; C3-C4-C5-C6 -156°; C3-C4-C7-O8 13° | 19.8 |

CC(=O)O/N=C/CC(=O)N(/C=N/O)c1nnncc1[P@@](C)CNO

| conformer | shape | ΔE (kJ/mol) |
| --- | --- | --- |
| 1 | C1-C2-O4-N5 -1°; C2-O4-N5-C6 178°; N5-C6-C7-C8 115°; C6-C7-C8-O9 28°; C7-C8-N10-C11 -178°; hydrogen bond O24-H···N5 2.09 Å | 0.0 |
| 2 | C1-C2-O4-N5 -176°; C2-O4-N5-C6 -175°; N5-C6-C7-C8 130°; C6-C7-C8-O9 0°; C7-C8-N10-C11 -1°; hydrogen bond O24-H···O9 1.90 Å | 11.1 |
| 3 | C1-C2-O4-N5 -179°; C2-O4-N5-C6 -179°; N5-C6-C7-C8 -130°; C6-C7-C8-O9 3°; C7-C8-N10-C11 -171° | 16.0 |
| 4 | C1-C2-O4-N5 0°; C2-O4-N5-C6 -178°; N5-C6-C7-C8 124°; C6-C7-C8-O9 33°; C7-C8-N10-C11 178° | 16.0 |
| 5 | C1-C2-O4-N5 178°; C2-O4-N5-C6 178°; N5-C6-C7-C8 129°; C6-C7-C8-O9 -1°; C7-C8-N10-C11 0° | 22.2 |